Effects of one substituent (calculated, gas phase, 298.15 K, machine-learned potential, ±0.5 kcal/mol):

Bond dissociation enthalpy

| substituent | molecule | product | bond dissociation enthalpy (kcal/mol) |
| --- | --- | --- | --- |
| carbamoyl | NC(=O)c1ccc(N[N+](=O)[O-])cc1 | NC(=O)c1[c]cc(N[N+](=O)[O-])cc1 + [H] | 111.3 |
| dimethylamino | CN(C)c1ccc(N[N+](=O)[O-])cc1 | CN(C)c1[c]cc(N[N+](=O)[O-])cc1 + [H] | 111.6 |
| tert-butyl | CC(C)(C)c1ccc(N[N+](=O)[O-])cc1 | CC(C)(C)c1[c]cc(N[N+](=O)[O-])cc1 + [H] | 111.8 |
| cyclopropyl | O=[N+]([O-])Nc1ccc(C2CC2)cc1 | O=[N+]([O-])Nc1c[c]c(C2CC2)cc1 + [H] | 112.5 |
| phenyl | O=[N+]([O-])Nc1ccc(-c2ccccc2)cc1 | O=[N+]([O-])Nc1c[c]c(-c2ccccc2)cc1 + [H] | 113.0 |
| H | O=[N+]([O-])Nc1ccccc1 | O=[N+]([O-])Nc1c[c]ccc1 + [H] | 113.2 |
| hydroxymethyl | O=[N+]([O-])Nc1ccc(CO)cc1 | O=[N+]([O-])Nc1c[c]c(CO)cc1 + [H] | 113.3 |

Deprotonation enthalpy

| substituent | molecule | product | deprotonation enthalpy (kcal/mol) |
| --- | --- | --- | --- |
| carboxy | COCOC(=O)CC(=O)O | COCOC(=O)[CH-]C(=O)O | 331.1 |
| ethynyl | C#CCC(=O)OCOC | C#C[CH-]C(=O)OCOC | 346.9 |
| methylsulfonyloxy | COCOC(=O)COS(C)(=O)=O | COCOC(=O)[CH-]OS(C)(=O)=O | 347.5 |
| mercapto | COCOC(=O)CS | COCOC(=O)[CH-]S | 353.1 |
| chloro | COCOC(=O)CCl | COCOC(=O)[CH-]Cl | 355.5 |
| cyclopropyl | COCOC(=O)CC1CC1 | COCOC(=O)[CH-]C1CC1 | 363.9 |
| hydroxy | COCOC(=O)CO | COCOC(=O)[CH-]O | 364.8 |
| ethyl | CCCC(=O)OCOC | CC[CH-]C(=O)OCOC | 365.5 |

Proton affinity

| substituent | molecule | product | proton affinity (kcal/mol) |
| --- | --- | --- | --- |
| nitro | Cc1cccnc1[N+](=O)[O-] | Cc1ccc[nH+]c1[N+](=O)[O-] | 212.1 |
| azido | Cc1cccnc1N=[N+]=[N-] | Cc1ccc[nH+]c1N=[N+]=[N-] | 218.1 |
| cyanomethyl | Cc1cccnc1CC#N | Cc1ccc[nH+]c1CC#N | 221.4 |
| H | Cc1cccnc1 | Cc1ccc[nH+]c1 | 225.5 |
| acetoxy | CC(=O)Oc1ncccc1C | CC(=O)Oc1[nH+]cccc1C | 226.8 |
| methylperoxy | COOc1ncccc1C | COOc1[nH+]cccc1C | 228.3 |
| methyl | Cc1cccnc1C | Cc1ccc[nH+]c1C | 229.3 |
| acetamido | CC(=O)Nc1ncccc1C | CC(=O)Nc1[nH+]cccc1C | 235.1 |